Computed enthalpies of isomers (isolated molecules, 298.15 K, from a machine-learned potential, ±0.2 kcal/mol)

**C7H14O2**

isomer,ΔH relative to the lowest isomer listed (kcal/mol)
OC[C@@H]1CCC[C@H]1CO,0.0
OC[C@@H]1CCC[C@@H]1CO,1.6

**C7H11F2NO2**

isomer,ΔH relative to the lowest isomer listed (kcal/mol)
O=[N+]([O-])[C@@H]1CCC[C@H](C(F)F)C1,0.0
O=[N+]([O-])[C@@H]1CCC[C@@H](C(F)F)C1,0.3

**C15H24N2S**

isomer,ΔH relative to the lowest isomer listed (kcal/mol)
C#C[C@@H]1CSC[C@@H]2C[C@H](CNCN)CC[C@]21C=C,0.0
C#C[C@@H]1CSC[C@H]2C[C@@H](CNCN)CC[C@]21C=C,0.9
C#C[C@@H]1CSC[C@@H]2C[C@@H](CNCN)CC[C@@]21C=C,1.2
C#C[C@@H]1CSC[C@@H]2C[C@@H](CNCN)CC[C@]21C=C,2.8

**C6H8F3NO4**

isomer,ΔH relative to the lowest isomer listed (kcal/mol)
COCCC(=O)O/N=C\OC(F)(F)F,0.0
COCCC(=O)O/N=C/OC(F)(F)F,1.6